Geometry and vibrations, calculated (isolated molecules, Å, at the energy minimum)

NS(=O)(=O)[C@@]1(O)C[C@@H]1N(O)[C@@H](F)Sc1nccnn1, C7H10FN5O4S2:

Vibrational wavenumbers, cm⁻¹: 16, 24, 39, 62, 66, 106, 114, 128, 154, 166, 177, 218, 237, 265, 272, 300, 319, 336, 357, 368, 382, 397, 426, 438, 464, 477, 486, 489, 511, 558, 618, 632, 642, 714, 783, 801, 812, 838, 870, 874, 915, 938, 968, 1000, 1007, 1048, 1055, 1066, 1076, 1097, 1109, 1111, 1133, 1158, 1171, 1208, 1236, 1247, 1291, 1296, 1355, 1360, 1382, 1399, 1407, 1417, 1427, 1501, 1566, 1583, 1586, 3139, 3151, 3157, 3180, 3212, 3264, 3551, 3673, 3788, 3819
Zero-point energy: 125.8 kcal/mol
Entropy at 298.15 K (vibrations below 60 cm^-1 counted as 60): 590.3 J/(mol K)
Rotational constants (GHz): 0.433, 0.262, 0.196

29
NS(=O)(=O)[C@@]1(O)C[C@@H]1N(O)[C@@H](F)Sc1nccnn1 C7H10FN5O4S2
N -1.719 0.950 0.696
S -0.868 1.955 1.659
O -0.853 1.378 2.964
O -1.291 3.300 1.423
C 0.768 1.857 0.990
O 0.854 2.432 -0.263
C 1.927 1.880 1.945
C 1.536 0.604 1.250
N 2.357 0.144 0.171
O 3.256 -0.823 0.724
C 1.591 -0.488 -0.860
F 2.416 -0.686 -1.933
S 0.916 -2.102 -0.336
C -0.614 -2.098 -1.192
N -1.342 -3.208 -0.969
C -2.503 -3.236 -1.594
C -2.911 -2.170 -2.398
N -2.145 -1.103 -2.569
N -0.960 -1.067 -1.960
H -2.283 1.420 0.005
H -2.200 0.236 1.221
H 0.616 3.361 -0.170
H 1.725 1.955 3.001
H 2.804 2.380 1.562
H 1.046 -0.159 1.845
H 4.092 -0.602 0.306
H 0.773 0.164 -1.151
H -3.124 -4.111 -1.455
H -3.861 -2.165 -2.911

NS(=O)(=O)[C@@]1(O)C[C@H]1N(O)[C@@H](F)Sc1nccnn1, C7H10FN5O4S2:

Vibrational wavenumbers, cm⁻¹: 19, 38, 50, 68, 85, 92, 122, 134, 160, 176, 225, 242, 259, 264, 268, 297, 333, 348, 370, 388, 400, 420, 439, 456, 477, 481, 485, 512, 533, 567, 601, 636, 658, 728, 787, 801, 820, 842, 875, 893, 918, 950, 978, 982, 1001, 1008, 1022, 1056, 1066, 1097, 1109, 1112, 1156, 1165, 1174, 1202, 1238, 1257, 1262, 1325, 1351, 1361, 1363, 1400, 1413, 1420, 1436, 1497, 1568, 1571, 1585, 3136, 3163, 3164, 3182, 3214, 3268, 3532, 3657, 3692, 3778
Zero-point energy: 126.1 kcal/mol
Entropy at 298.15 K (vibrations below 60 cm^-1 counted as 60): 581.3 J/(mol K)
Rotational constants (GHz): 0.565, 0.203, 0.181

29
NS(=O)(=O)[C@@]1(O)C[C@H]1N(O)[C@@H](F)Sc1nccnn1 C7H10FN5O4S2
N -0.081 -1.413 2.630
S 1.304 -1.358 1.774
O 1.522 -0.050 1.244
O 2.302 -2.000 2.573
C 1.036 -2.469 0.398
O 2.247 -2.806 -0.177
C -0.106 -3.434 0.388
C -0.099 -2.251 -0.545
N -0.997 -1.180 -0.216
O -2.345 -1.556 -0.459
C -0.704 0.025 -0.920
F -0.931 -0.149 -2.283
S -1.774 1.323 -0.277
C -0.822 2.729 -0.722
N -1.361 3.888 -0.310
C -0.654 4.956 -0.624
C 0.548 4.839 -1.325
N 1.014 3.659 -1.708
N 0.309 2.571 -1.404
H -0.728 -0.678 2.383
H 0.108 -1.508 3.617
H 2.794 -3.201 0.511
H -0.810 -3.398 1.204
H 0.101 -4.398 -0.051
H 0.118 -2.429 -1.594
H -2.432 -1.619 -1.421
H 0.339 0.291 -0.778
H -1.041 5.919 -0.319
H 1.147 5.698 -1.589

NS(=O)(=O)[C@@]1(O)C[C@H]1N(O)[C@H](F)Sc1nccnn1, C7H10FN5O4S2:

Vibrational wavenumbers, cm⁻¹: 28, 33, 50, 70, 80, 117, 127, 152, 158, 196, 208, 221, 247, 273, 299, 304, 320, 355, 372, 400, 407, 434, 447, 465, 475, 480, 490, 518, 527, 581, 628, 641, 724, 729, 785, 801, 807, 835, 869, 883, 918, 954, 982, 993, 995, 1018, 1021, 1060, 1074, 1105, 1115, 1119, 1141, 1152, 1186, 1234, 1240, 1255, 1266, 1285, 1358, 1368, 1383, 1402, 1423, 1426, 1432, 1498, 1562, 1588, 1607, 3120, 3151, 3158, 3190, 3218, 3259, 3504, 3623, 3697, 3771
Zero-point energy: 126.4 kcal/mol
Entropy at 298.15 K (vibrations below 60 cm^-1 counted as 60): 575.7 J/(mol K)
Rotational constants (GHz): 0.467, 0.275, 0.205

29
NS(=O)(=O)[C@@]1(O)C[C@H]1N(O)[C@H](F)Sc1nccnn1 C7H10FN5O4S2
N 0.635 0.747 2.726
S -0.240 1.589 1.649
O -0.737 2.743 2.331
O 0.528 1.703 0.457
C -1.712 0.637 1.302
O -2.663 0.767 2.300
C -2.123 0.480 -0.135
C -1.658 -0.710 0.666
N -0.378 -1.264 0.336
O 0.145 -1.978 1.441
C -0.379 -2.068 -0.834
F -1.045 -3.272 -0.607
S 1.285 -2.546 -1.359
C 1.848 -0.953 -1.850
N 0.965 0.022 -2.086
C 1.514 1.185 -2.394
C 2.895 1.314 -2.508
N 3.707 0.279 -2.323
N 3.175 -0.883 -1.964
H 0.172 0.689 3.623
H 0.920 -0.160 2.374
H -2.764 1.711 2.472
H -3.178 0.550 -0.346
H -1.432 0.853 -0.877
H -2.420 -1.397 1.023
H -0.381 -2.788 1.519
H -0.897 -1.524 -1.616
H 0.851 2.023 -2.560
H 3.366 2.251 -2.763

NS(=O)(=O)[C@@]1(O)CCCCN[C@]1(Br)CCO, C8H17BrN2O4S:

Vibrational wavenumbers, cm⁻¹: 48, 86, 101, 128, 146, 155, 172, 190, 195, 223, 237, 245, 258, 280, 297, 317, 347, 362, 374, 404, 420, 456, 458, 488, 510, 515, 537, 569, 594, 630, 652, 706, 785, 814, 836, 868, 887, 908, 924, 950, 961, 994, 1033, 1037, 1081, 1087, 1107, 1125, 1132, 1149, 1175, 1187, 1217, 1252, 1270, 1284, 1313, 1334, 1354, 1372, 1384, 1390, 1401, 1409, 1419, 1435, 1462, 1484, 1488, 1491, 1495, 1501, 1510, 1513, 1539, 1585, 3034, 3038, 3038, 3045, 3058, 3080, 3092, 3095, 3104, 3117, 3147, 3150, 3432, 3553, 3602, 3674, 3714
Zero-point energy: 171.6 kcal/mol
Entropy at 298.15 K (vibrations below 60 cm^-1 counted as 60): 536.5 J/(mol K)
Rotational constants (GHz): 0.468, 0.358, 0.349

33
NS(=O)(=O)[C@@]1(O)CCCCN[C@]1(Br)CCO C8H17BrN2O4S
N -1.100 0.435 3.146
S -0.189 1.211 2.031
O -0.798 2.475 1.775
O 1.171 1.141 2.502
C -0.367 0.087 0.545
O 0.094 -1.160 0.957
C -1.875 -0.012 0.302
C -2.319 -1.114 -0.653
C -1.737 -1.043 -2.056
C -0.260 -1.403 -2.078
N 0.684 -0.386 -1.620
C 0.489 0.604 -0.671
Br -0.539 2.261 -1.495
C 1.854 1.256 -0.388
C 2.982 0.289 -0.036
O 2.722 -0.558 1.076
H -1.829 1.032 3.506
H -0.544 -0.019 3.854
H 1.074 -1.142 0.963
H -2.237 0.956 -0.032
H -2.327 -0.225 1.269
H -3.407 -1.061 -0.707
H -2.070 -2.084 -0.219
H -1.900 -0.062 -2.503
H -2.251 -1.776 -2.681
H -0.117 -2.304 -1.477
H 0.043 -1.642 -3.096
H 1.296 -0.067 -2.352
H 2.152 1.757 -1.311
H 1.753 2.039 0.358
H 3.886 0.876 0.145
H 3.176 -0.380 -0.871
H 2.487 0.017 1.818

NS(=O)(=O)C1(OC(=O)[C@@H]2CCN2)CCCCC1, C10H18N2O4S:

Vibrational wavenumbers, cm⁻¹: 22, 49, 82, 93, 108, 139, 147, 190, 217, 226, 235, 250, 274, 287, 313, 351, 357, 405, 419, 456, 480, 496, 502, 530, 555, 615, 631, 695, 729, 749, 782, 793, 843, 859, 882, 895, 926, 928, 941, 949, 953, 977, 996, 1036, 1058, 1064, 1089, 1092, 1107, 1109, 1112, 1170, 1171, 1181, 1201, 1218, 1237, 1247, 1270, 1282, 1299, 1314, 1316, 1329, 1338, 1365, 1374, 1382, 1392, 1394, 1401, 1411, 1480, 1489, 1490, 1492, 1497, 1509, 1528, 1557, 1784, 3024, 3035, 3043, 3046, 3055, 3064, 3084, 3089, 3091, 3093, 3099, 3110, 3124, 3144, 3166, 3531, 3540, 3658
Zero-point energy: 184.6 kcal/mol
Entropy at 298.15 K (vibrations below 60 cm^-1 counted as 60): 533.4 J/(mol K)
Rotational constants (GHz): 0.562, 0.416, 0.315

35
NS(=O)(=O)C1(OC(=O)[C@@H]2CCN2)CCCCC1 C10H18N2O4S
N -1.869 0.331 -2.676
S -2.148 0.186 -1.077
O -3.152 1.165 -0.794
O -2.332 -1.174 -0.675
C -0.597 0.747 -0.262
O 0.201 -0.399 0.079
C 0.608 -1.260 -0.868
O 0.403 -1.123 -2.049
C 1.306 -2.461 -0.283
C 0.268 -3.568 0.050
C 0.433 -3.129 1.516
N 1.681 -2.422 1.137
C 0.170 1.767 -1.092
C 1.371 2.306 -0.318
C 0.958 2.885 1.030
C 0.203 1.849 1.853
C -1.010 1.325 1.091
H -1.369 -0.455 -3.067
H -2.715 0.600 -3.156
H 2.108 -2.730 -0.968
H -0.716 -3.459 -0.395
H 0.670 -4.557 -0.148
H 0.577 -3.911 2.258
H -0.370 -2.461 1.832
H 1.771 -1.490 1.518
H 0.474 1.325 -2.036
H -0.524 2.579 -1.319
H 1.870 3.062 -0.924
H 2.092 1.500 -0.162
H 0.313 3.754 0.867
H 1.835 3.236 1.574
H -0.134 2.279 2.796
H 0.870 1.020 2.101
H -1.715 2.134 0.908
H -1.532 0.554 1.659

NS(=O)(=O)[C@@]1(OC(F)(F)F)C[C@@H]1Cl, C4H5ClF3NO3S:

Vibrational wavenumbers, cm⁻¹: 48, 54, 66, 115, 135, 186, 190, 224, 249, 274, 340, 390, 396, 426, 449, 476, 516, 540, 552, 605, 628, 706, 710, 736, 862, 918, 933, 941, 1012, 1066, 1078, 1096, 1126, 1178, 1216, 1223, 1269, 1303, 1313, 1359, 1427, 1470, 1588, 3163, 3218, 3265, 3560, 3681
Zero-point energy: 69.0 kcal/mol
Entropy at 298.15 K (vibrations below 60 cm^-1 counted as 60): 473.8 J/(mol K)
Rotational constants (GHz): 0.757, 0.614, 0.419

18
NS(=O)(=O)[C@@]1(OC(F)(F)F)C[C@@H]1Cl C4H5ClF3NO3S
N -0.393 2.070 1.349
S 0.043 0.516 1.554
O -0.935 -0.119 2.377
O 1.434 0.475 1.847
C -0.195 -0.162 -0.072
O 0.573 0.502 -1.025
C 1.664 -0.130 -1.529
F 1.327 -0.988 -2.494
F 2.442 0.794 -2.057
F 2.343 -0.807 -0.616
C -0.559 -1.616 -0.178
C -1.598 -0.569 -0.429
Cl -2.145 -0.278 -2.053
H 0.376 2.715 1.436
H -1.221 2.321 1.866
H -0.174 -2.142 -1.038
H -0.622 -2.171 0.745
H -2.361 -0.412 0.317